Conformers, computed (isolated molecules, atoms numbered as in the SMILES, hydrogens last, machine-learned potential, ±0.004 eV)

**CC[C@@H]1C[C@@H](C(=O)OC)[C@H](S(C)(=O)=O)C[C@@H]1CC**

| conformer | shape | ΔE (eV) |
| --- | --- | --- |
| 1 | C1-C2-C3-C4 -54°; C4-C5-C6-O7 92°; C5-C6-O8-C9 179°; C5-C10-S11-C12 108°; C15-C16-C17-C18 70°; C2 on C3 axial; C6 on C5 equatorial; S11 on C10 equatorial; C17 on C16 equatorial | 0.000 |
| 2 | C1-C2-C3-C4 -54°; C4-C5-C6-O7 -119°; C5-C6-O8-C9 173°; C5-C10-S11-C12 -49°; C15-C16-C17-C18 71°; C2 on C3 axial; C6 on C5 equatorial; S11 on C10 equatorial; C17 on C16 equatorial | 0.031 |
| 3 | C1-C2-C3-C4 -55°; C4-C5-C6-O7 -95°; C5-C6-O8-C9 177°; C5-C10-S11-C12 168°; C15-C16-C17-C18 71°; C2 on C3 axial; C6 on C5 equatorial; S11 on C10 equatorial; C17 on C16 equatorial | 0.080 |
| 4 | C1-C2-C3-C4 -140°; C4-C5-C6-O7 71°; C5-C6-O8-C9 -179°; C5-C10-S11-C12 164°; C15-C16-C17-C18 169°; C2 on C3 axial; C6 on C5 equatorial; S11 on C10 equatorial; C17 on C16 equatorial | 0.088 |
| 5 | C1-C2-C3-C4 -55°; C4-C5-C6-O7 -81°; C5-C6-O8-C9 180°; C5-C10-S11-C12 122°; C15-C16-C17-C18 178°; C2 on C3 axial; C6 on C5 equatorial; S11 on C10 equatorial; C17 on C16 equatorial | 0.104 |

**CC[C@@H]1C[C@@H](S(C)(=O)=O)[C@H](C(=O)OC)C[C@H]1CC**

| conformer | shape | ΔE (eV) |
| --- | --- | --- |
| 1 | C1-C2-C3-C4 -59°; C4-C5-S6-C7 -72°; C5-C10-C11-O12 -149°; C10-C11-O13-C14 177°; C15-C16-C17-C18 71°; C2 on C3 equatorial; S6 on C5 axial; C11 on C10 axial; C17 on C16 equatorial | 0.000 |
| 2 | C1-C2-C3-C4 -71°; C4-C5-S6-C7 -75°; C5-C10-C11-O12 -35°; C10-C11-O13-C14 179°; C15-C16-C17-C18 -74° | 0.019 |
| 3 | C1-C2-C3-C4 -176°; C4-C5-S6-C7 -173°; C5-C10-C11-O12 -24°; C10-C11-O13-C14 177°; C15-C16-C17-C18 -69° | 0.056 |
| 4 | C1-C2-C3-C4 -142°; C4-C5-S6-C7 -73°; C5-C10-C11-O12 -152°; C10-C11-O13-C14 176°; C15-C16-C17-C18 60°; C2 on C3 equatorial; S6 on C5 axial; C11 on C10 axial; C17 on C16 equatorial | 0.071 |
| 5 | C1-C2-C3-C4 -71°; C4-C5-S6-C7 54°; C5-C10-C11-O12 -35°; C10-C11-O13-C14 179°; C15-C16-C17-C18 -71° | 0.074 |

**CC(=O)O/C=C/C=N/N(C)C**

| conformer | shape | ΔE (eV) |
| --- | --- | --- |
| 1 | C1-C2-O4-C5 178°; C2-O4-C5-C6 178°; C5-C6-C7-N8 178°; C7-N8-N9-C10 -19° | 0.000 |
| 2 | C1-C2-O4-C5 -179°; C2-O4-C5-C6 179°; C5-C6-C7-N8 -15°; C7-N8-N9-C10 152° | 0.124 |
| 3 | C1-C2-O4-C5 179°; C2-O4-C5-C6 -17°; C5-C6-C7-N8 178°; C7-N8-N9-C10 -153° | 0.163 |
| 4 | C1-C2-O4-C5 -179°; C2-O4-C5-C6 2°; C5-C6-C7-N8 -16°; C7-N8-N9-C10 152° | 0.247 |